**Computed reaction enthalpies from bond strengths (isolated molecules, 298.15 K, bond dissociation enthalpies in kcal/mol, machine-learned potential, ±0.6 kcal/mol)**

COc1ccc2cc(N(C)C)cc(N(N)C=O)c2c1 + chlorine, ClCl → hydrogen chloride, Cl + COc1cc2c(N(N)C=O)cc(N(C)C)cc2cc1Cl; broken H-C in COc1ccc2cc(N(C)C)cc(N(N)C=O)c2c1 114.6, Cl-Cl in chlorine, ClCl 57.8; formed H-Cl in hydrogen chloride, Cl 103.0, C-Cl in COc1cc2c(N(N)C=O)cc(N(C)C)cc2cc1Cl 97.0; ΔH 172.4 - 200.0 = -27.6 kcal/mol

CCC1COC(C(=O)O)C1 + hydrogen peroxide, OO → water, O + O=C(O)C1CC(CCO)CO1; broken H-C in CCC1COC(C(=O)O)C1 101.4, O-O in hydrogen peroxide, OO 50.1; formed H-O in water, O 118.6, C-O in O=C(O)C1CC(CCO)CO1 94.1; ΔH 151.5 - 212.7 = -61.2 kcal/mol

Nc1ccc(C(CCCl)C(=O)O)cc1 + chloromethane, CCl → COC(=O)C(CCCl)c1ccc(N)cc1 + hydrogen chloride, Cl; broken O-H in Nc1ccc(C(CCCl)C(=O)O)cc1 109.8, C-Cl in chloromethane, CCl 83.6; formed O-C in COC(=O)C(CCCl)c1ccc(N)cc1 88.1, H-Cl in hydrogen chloride, Cl 103.0; ΔH 193.4 - 191.1 = 2.3 kcal/mol

COC(=O)CC(O)CO + hydrogen sulfide, S → OCC(O)S + methyl acetate, COC(C)=O; broken C-C in COC(=O)CC(O)CO 85.4, S-H in hydrogen sulfide, S 90.9; formed C-S in OCC(O)S 72.5, C-H in methyl acetate, COC(C)=O 98.5; ΔH 176.3 - 171.0 = 5.3 kcal/mol